Geometry, computed (gas phase, Å, at the energy minimum)

25
C9H14N2
C 1.2046 0.7355 0.0409
C 0.9067 1.2906 -1.3268
C -0.1531 2.5404 1.0873
H 1.8306 -1.0258 1.0765
C 1.0359 0.6497 -2.4874
H 0.4486 0.8160 2.0487
H -1.5582 0.5830 -0.2353
H -2.4797 -1.8166 -0.3475
N -2.1357 -1.9914 0.5894
C 0.0937 1.0968 1.0530
H 0.8357 1.1577 -3.4193
H 0.3479 -2.6467 -0.0192
N -0.3554 3.6792 1.0956
H -1.9716 0.6180 1.4774
C 1.4254 -0.7765 0.0920
C -1.1989 0.3253 0.7648
H 0.5952 2.3301 -1.3439
C -0.9516 -1.1808 0.8427
H -2.8826 -1.7424 1.2251
H -0.6148 -1.4171 1.8580
H 1.3491 -0.3831 -2.5495
H -0.2244 -1.4272 -1.1466
H 2.1180 1.2290 0.3876
H 2.1872 -1.0621 -0.6334
C 0.1471 -1.5816 -0.1303
SMILES: C=C[C@@H]1CC[C@H](N)C[C@@H]1C#N